Geometry, computed (isolated molecules, Å, at the energy minimum):

15
C6H6O3
C -1.002 0.039 0.631
C -1.923 1.152 0.939
O -2.569 0.943 2.105
H -0.349 0.931 -1.141
H 1.365 -1.797 0.754
O -2.102 2.132 0.262
H -3.149 1.703 2.231
C 3.100 0.068 -1.331
C 2.015 -0.425 -1.156
C 0.694 -1.007 -0.883
H -0.961 -0.794 1.316
H 0.319 -1.458 -1.805
H 4.057 0.498 -1.496
C -0.265 0.080 -0.477
O 0.769 -2.066 0.050
SMILES: C#C[C@@H](O)/C=C/C(=O)O

15
C6H6O3
O -1.962 0.629 -2.617
C -0.125 -0.904 0.047
H -0.068 1.012 0.980
H -1.345 -1.515 -1.553
H 1.430 1.154 -0.583
C -0.837 -0.696 -1.065
H -1.989 1.521 -2.986
C -0.987 0.626 -1.694
O 1.769 0.610 0.138
H 1.572 -1.173 4.170
C 1.302 -0.791 3.217
O -0.329 1.614 -1.449
C 1.011 -0.343 2.138
C 0.612 0.170 0.826
H -0.055 -1.914 0.430
SMILES: C#C[C@@H](O)/C=C\C(=O)O

17
C7H8O2
C -0.144 0.485 0.661
O -1.217 2.493 -0.118
C 0.218 -1.959 0.620
C -1.064 -2.638 0.395
C 0.041 1.903 0.195
C 1.733 2.134 -1.862
C 0.456 -0.582 0.137
H 1.098 -2.585 0.716
C 0.983 2.029 -0.924
H 2.396 2.245 -2.683
H 1.164 -0.468 -0.676
O -0.721 -2.117 1.679
H -1.579 2.013 -0.868
H -1.848 -2.097 -0.118
H 0.417 2.499 1.027
H -0.837 0.363 1.485
H -1.097 -3.718 0.334
SMILES: C#C[C@@H](O)/C=C/[C@@H]1CO1

17
C7H8O2
H 0.788 1.298 -2.544
C -0.112 -0.704 -0.238
H -1.516 2.260 -0.707
H -1.213 -2.303 1.443
H 1.335 -2.160 0.306
C -0.842 1.499 -1.085
H 0.105 1.080 0.846
O -1.281 0.891 -2.296
C 0.484 -1.654 0.764
C 1.314 -0.453 3.004
C -0.241 0.610 -0.068
H 1.645 0.006 3.902
C -0.164 1.779 -2.356
C 0.951 -0.989 1.988
O -0.429 -2.705 1.060
H -0.475 -1.167 -1.147
H -0.349 2.712 -2.871
SMILES: C#C[C@@H](O)/C=C/[C@H]1CO1

17
C7H8O2
H 0.649 3.121 -0.917
O 1.328 -1.610 -0.678
H 0.388 -1.290 2.283
C -1.069 -1.544 -0.656
H 1.861 2.134 0.056
C -0.198 1.361 0.122
C 0.195 -0.812 1.331
C 0.884 2.198 -0.405
H -1.215 1.702 -0.036
C 0.030 0.512 1.316
H 0.067 1.049 2.257
H 1.312 -0.709 -1.028
C -2.082 -1.388 -1.289
H -2.967 -1.255 -1.861
C 0.168 -1.730 0.122
H 0.177 -2.757 0.483
O 0.471 1.015 -1.098
SMILES: C#C[C@@H](O)/C=C\[C@H]1CO1